# Acidities of C=CCSCCO (calculated, isolated molecules, 298.15 K, from a machine-learned potential, ±1.8 kJ/mol)

| ion formed | atom | deprotonation enthalpy (kJ/mol) |
| --- | --- | --- |
| C=CCSCC[O-] | O | 1539 |